Enthalpies of isomers, computed (gas phase, 298.15 K)

C9H14N4O (±1 kJ/mol):

isomer	relative enthalpy (kJ/mol)
OCCC1(/N=C/c2cnn[nH]2)CCC1	0.0
OCCC1(/N=C\c2cnn[nH]2)CCC1	19.3

C13H27NSi (±3 kJ/mol):

isomer	relative enthalpy (kJ/mol)
C[Si](C)(C)[C@H]1CC[C@H]2CCCC[C@@H]2CN1	0.0
C=C([C@H]1C[C@@H](C(C)(C)C)CN1)[Si](C)(C)C	46.8

C5H9NOS (±0.8 kJ/mol):

isomer	relative enthalpy (kJ/mol)
C/N=C(/CC=O)SC	0.0
C/N=C(\CC=O)SC	1.2

C10H13F3OS (±1 kJ/mol):

isomer	relative enthalpy (kJ/mol)
C#C[C@H]1CCC[C@H](OC(F)(F)F)[C@@H]1SC	0.0
C#C[C@H]1CCC[C@H](OC(F)(F)F)[C@H]1SC	1.8
C#C[C@H]1CCC[C@@H](OC(F)(F)F)[C@H]1SC	5.9
C#C[C@H]1CCC[C@@H](OC(F)(F)F)[C@@H]1SC	7.6